**Reaction thermochemistry (computed, gas phase, 298.15 K, ±0.7 kcal/mol)**

reaction: type; ΔH (kcal/mol); ΔG (kcal/mol)
Clc1cc2c(cn1)C1NCCC(Sc3cc[nH]n3)C1CCC2 + Cl → c1cc2c(cn1)C1NCCC(Sc3cc[nH]n3)C1CCC2 + ClCl: reverse of the chlorination of the aromatic ring; 32.1; 31.7
O=[N+]([O-])c1cncc2c1CC2 + O → c1cc2c(cn1)CC2 + O[N+](=O)[O-]: reverse of the nitration of the aromatic ring with nitric acid; 29.1; 27.9
O=[N+]([O-])c1cc2c(cn1)CCC2 + O → c1cc2c(cn1)CCC2 + O[N+](=O)[O-]: reverse of the nitration of the aromatic ring with nitric acid; 29.7; 28.5
Clc1cncc2c1NCCCCC2 + Cl → c1cc2c(cn1)CCCCCN2 + ClCl: reverse of the chlorination of the aromatic ring; 32.7; 32.1
O=S1CCCCCc2cnccc21 + O → c1cc2c(cn1)CCCCCS2 + OO: reverse of the oxidation of the sulfur atom with hydrogen peroxide; 49.6; 48.2
ClC1CNc2ccncc21 + Cl → c1cc2c(cn1)CCN2 + ClCl: reverse of the chlorination of a saturated carbon; 28.5; 28.3
Clc1cncc2c1OCC2 + Cl → c1cc2c(cn1)CCO2 + ClCl: reverse of the chlorination of the aromatic ring; 27.1; 26.7
Clc1cncc2c1SCC2 + Cl → c1cc2c(cn1)CCS2 + ClCl: reverse of the chlorination of the aromatic ring; 28.7; 28.2
O=[N+]([O-])c1nccc2c1CCSCC2 + O → c1cc2c(cn1)CCSCC2 + O[N+](=O)[O-]: reverse of the nitration of the aromatic ring with nitric acid; 27.2; 25.9
O=[N+]([O-])c1cncc2c1C1CCCCC1CN2 + O → c1cc2c(cn1)NCC1CCCCC21 + O[N+](=O)[O-]: reverse of the nitration of the aromatic ring with nitric acid; 26.6; 25.0
ClC12CCCc3ccncc3OC1CC2 + Cl → c1cc2c(cn1)OC1CCC1CCC2 + ClCl: reverse of the chlorination of a saturated carbon; 31.9; 30.9
O=[N+]([O-])c1cc2c(cn1)OCN2 + O → c1cc2c(cn1)OCN2 + O[N+](=O)[O-]: reverse of the nitration of the aromatic ring with nitric acid; 30.0; 28.7